Acidities (computed, isolated molecules, 298.15 K, from a machine-learned potential, ±0.6 kcal/mol)

C[Si](C)(C)ON=CNS(=O)(=O)c1cocn1:

| ion formed | atom | deprotonation enthalpy (kcal/mol) |
| --- | --- | --- |
| C[Si](C)(C)ON=C[N-]S(=O)(=O)c1cocn1 | N | 329.2 |

CSc1ccc2ccc(C(C)=O)nc2c1:

| ion formed | atom | deprotonation enthalpy (kcal/mol) |
| --- | --- | --- |
| [CH2-]C(=O)c1ccc2ccc(SC)cc2n1 | C | 359.7 |

C=CC(OC(=O)CP(C)C)C(C)(C)C:

| ion formed | atom | deprotonation enthalpy (kcal/mol) |
| --- | --- | --- |
| C=CC(OC(=O)[CH-]P(C)C)C(C)(C)C | C | 358.6 |

O=[N+]([O-])c1cc2cccc(Cl)c2[nH]1:

| ion formed | atom | deprotonation enthalpy (kcal/mol) |
| --- | --- | --- |
| O=[N+]([O-])c1cc2cccc(Cl)c2[n-]1 | N | 329.0 |

O=C(OC[N+](=O)[O-])C(O)C(F)(F)F:

| ion formed | atom | deprotonation enthalpy (kcal/mol) |
| --- | --- | --- |
| O=C(O[CH-][N+](=O)[O-])C(O)C(F)(F)F | C | 339.4 |
| O=C(OC[N+](=O)[O-])[C-](O)C(F)(F)F | C | 339.9 |
| O=C(OC[N+](=O)[O-])C([O-])C(F)(F)F | O | 340.9 |